Relaxed molecules: calculated positions (nm); atoms in the order of the SMILES, hydrogens last

**FC(F)(F)c1ccc(CSSCC2CCC2)cc1**

atom x y z
F1 -0.2949 0.2911 -0.1622
C2 -0.3154 0.1623 -0.1920
F3 -0.3951 0.1116 -0.0972
F4 -0.3852 0.1597 -0.3066
C5 -0.1869 0.0861 -0.2037
C6 -0.1854 -0.0507 -0.1783
C7 -0.0672 -0.1218 -0.1921
C8 0.0502 -0.0574 -0.2322
C9 0.1795 -0.1321 -0.2382
S10 0.2488 -0.1657 -0.0723
S11 0.2721 0.0199 0.0067
C12 0.1136 0.0522 0.0907
C13 0.0832 -0.0448 0.2018
C14 -0.0375 -0.0139 0.2936
C15 0.0455 -0.0686 0.4119
C16 0.1728 -0.0455 0.3275
C17 0.0468 0.0792 -0.2590
C18 -0.0713 0.1512 -0.2448
H19 -0.2758 -0.1007 -0.1467
H20 -0.0651 -0.2276 -0.1699
H21 0.1666 -0.2313 -0.2816
H22 0.2538 -0.0778 -0.2962
H23 0.0337 0.0554 0.0166
H24 0.1270 0.1532 0.1306
H25 0.0743 -0.1457 0.1612
H26 -0.0526 0.0937 0.3026
H27 -0.1326 -0.0615 0.2706
H28 0.0271 -0.1749 0.4269
H29 0.0377 -0.0173 0.5074
H30 0.2146 0.0537 0.3452
H31 0.2527 -0.1191 0.3329
H32 0.1375 0.1298 -0.2890
H33 -0.0730 0.2574 -0.2644

**C[S@](=O)[C@](N)(C#N)CCl**

atom x y z
C1 0.1475 0.1265 0.0952
S2 0.0454 0.1202 -0.0520
O3 -0.0724 0.2068 -0.0252
C4 -0.0306 -0.0522 -0.0221
N5 -0.1230 -0.0464 0.0873
C6 0.0765 -0.1482 0.0021
N7 0.1646 -0.2196 0.0243
C8 -0.1105 -0.0846 -0.1482
Cl9 -0.0083 -0.0960 -0.2925
H10 0.1863 0.2279 0.0990
H11 0.0863 0.1073 0.1831
H12 0.2291 0.0550 0.0865
H13 -0.1699 0.0442 0.0842
H14 -0.0766 -0.0560 0.1765
H15 -0.1610 -0.1795 -0.1341
H16 -0.1835 -0.0055 -0.1639

**O/C=C/C=C/C=C/C(F)(F)F**

atom x y z
O1 -0.2584 -0.3756 -0.1649
C2 -0.1932 -0.2935 -0.0794
C3 -0.1294 -0.1800 -0.1116
C4 -0.0627 -0.0993 -0.0124
C5 0.0025 0.0156 -0.0387
C6 0.0678 0.0933 0.0640
C7 0.1337 0.2072 0.0402
C8 0.2005 0.2859 0.1471
F9 0.1874 0.2310 0.2682
F10 0.1509 0.4105 0.1547
F11 0.3320 0.2991 0.1236
H12 -0.2517 -0.3401 -0.2540
H13 -0.1981 -0.3301 0.0222
H14 -0.1272 -0.1467 -0.2148
H15 -0.0661 -0.1348 0.0902
H16 0.0071 0.0525 -0.1406
H17 0.0621 0.0561 0.1656
H18 0.1428 0.2491 -0.0591